Conformers (calculated, gas phase, atoms numbered as in the SMILES, hydrogens last, ±0.1 kcal/mol):

CO[C@@H]1C[C@](S)(/N=C(/C)[C@]2(Br)C[C@H]2O)C1:

| conformer | shape | relative energy (kcal/mol) |
| --- | --- | --- |
| 1 | C1-O2-C3-C4 176°; C4-C5-S6-H22 167°; C4-C5-N7-C8 33°; N7-C8-C10-Br11 -104°; C12-C13-O14-H29 61° | 0.00 |
| 2 | C1-O2-C3-C4 177°; C4-C5-S6-H22 -70°; C4-C5-N7-C8 -136°; N7-C8-C10-Br11 104°; C12-C13-O14-H29 128° | 0.55 |
| 3 | C1-O2-C3-C4 -74°; C4-C5-S6-H22 -73°; C4-C5-N7-C8 168°; N7-C8-C10-Br11 -101°; C12-C13-O14-H29 137° | 1.64 |
| 4 | C1-O2-C3-C4 177°; C4-C5-S6-H22 -73°; C4-C5-N7-C8 168°; N7-C8-C10-Br11 -101°; C12-C13-O14-H29 136° | 1.71 |
| 5 | C1-O2-C3-C4 -74°; C4-C5-S6-H22 -72°; C4-C5-N7-C8 -136°; N7-C8-C10-Br11 104°; C12-C13-O14-H29 -68° | 1.94 |

CO[C@@H]1C[C@](S)(/N=C(\C)[C@]2(Br)C[C@@H]2O)C1:

| conformer | shape | relative energy (kcal/mol) |
| --- | --- | --- |
| 1 | C1-O2-C3-C4 -74°; C4-C5-S6-H22 -70°; C4-C5-N7-C8 -152°; N7-C8-C10-Br11 -129°; C12-C13-O14-H29 -84°; hydrogen bond O14-H···N7 1.87 Å | 0.00 |
| 2 | C1-O2-C3-C4 177°; C4-C5-S6-H22 -69°; C4-C5-N7-C8 -152°; N7-C8-C10-Br11 -126°; C12-C13-O14-H29 -87°; hydrogen bond O14-H···N7 1.89 Å | 0.13 |
| 3 | C1-O2-C3-C4 176°; C4-C5-S6-H22 168°; C4-C5-N7-C8 49°; N7-C8-C10-Br11 -112°; C12-C13-O14-H29 -100°; hydrogen bond O14-H···N7 1.96 Å | 0.48 |
| 4 | C1-O2-C3-C4 -73°; C4-C5-S6-H22 48°; C4-C5-N7-C8 -155°; N7-C8-C10-Br11 -171°; C12-C13-O14-H29 -47°; hydrogen bond O14-H···N7 1.85 Å | 1.69 |
| 5 | C1-O2-C3-C4 48°; C4-C5-S6-H22 -68°; C4-C5-N7-C8 -153°; N7-C8-C10-Br11 -128°; C12-C13-O14-H29 -85°; hydrogen bond O14-H···N7 1.88 Å | 2.39 |

CO[C@H]1C[C@H](S)[C@@H](C(C)(C)CNO)C1:

| conformer | shape | relative energy (kcal/mol) |
| --- | --- | --- |
| 1 | C1-O2-C3-C4 175°; C4-C5-S6-H22 -64°; C5-C7-C8-C9 57°; C7-C8-C11-N12 -44°; C8-C11-N12-O13 -55° | 0.00 |
| 2 | C1-O2-C3-C4 175°; C4-C5-S6-H22 -62°; C5-C7-C8-C9 -62°; C7-C8-C11-N12 56°; C8-C11-N12-O13 173° | 0.01 |
| 3 | C1-O2-C3-C4 73°; C4-C5-S6-H22 -171°; C5-C7-C8-C9 59°; C7-C8-C11-N12 58°; C8-C11-N12-O13 -178° | 0.06 |
| 4 | C1-O2-C3-C4 174°; C4-C5-S6-H22 64°; C5-C7-C8-C9 -61°; C7-C8-C11-N12 179°; C8-C11-N12-O13 177° | 0.16 |
| 5 | C1-O2-C3-C4 73°; C4-C5-S6-H22 65°; C5-C7-C8-C9 -53°; C7-C8-C11-N12 -59°; C8-C11-N12-O13 -173° | 0.22 |

CO[C@@H]1C[C@H](C(C)(C)CNO)[C@H](S)C1:

| conformer | shape | relative energy (kcal/mol) |
| --- | --- | --- |
| 1 | C1-O2-C3-C4 -167°; C4-C5-C6-C7 -48°; C5-C6-C9-N10 72°; C6-C9-N10-O11 168°; C9-N10-O11-H31 128° | 0.00 |
| 2 | C1-O2-C3-C4 -167°; C4-C5-C6-C7 69°; C5-C6-C9-N10 172°; C6-C9-N10-O11 -96°; C9-N10-O11-H31 126° | 0.73 |
| 3 | C1-O2-C3-C4 -71°; C4-C5-C6-C7 78°; C5-C6-C9-N10 75°; C6-C9-N10-O11 172°; C9-N10-O11-H31 122° | 1.02 |
| 4 | C1-O2-C3-C4 -71°; C4-C5-C6-C7 -163°; C5-C6-C9-N10 -162°; C6-C9-N10-O11 -61°; C9-N10-O11-H31 -126° | 1.16 |
| 5 | C1-O2-C3-C4 -167°; C4-C5-C6-C7 -180°; C5-C6-C9-N10 -95°; C6-C9-N10-O11 180°; C9-N10-O11-H31 125° | 2.22 |

CO[C@H]1C[C@H](S)[C@@]1(Cl)NCN1CC[C@H]1C(F)(F)F:

| conformer | shape | relative energy (kcal/mol) |
| --- | --- | --- |
| 1 | C1-O2-C3-C4 76°; C4-C5-S6-H26 -57°; C5-C7-N9-C10 -81°; C7-N9-C10-N11 165°; N9-C10-N11-C12 -72° | 0.00 |
| 2 | C1-O2-C3-C4 159°; C4-C5-S6-H26 67°; C5-C7-N9-C10 174°; C7-N9-C10-N11 -160°; N9-C10-N11-C12 175° | 0.11 |
| 3 | C1-O2-C3-C4 84°; C4-C5-S6-H26 -57°; C5-C7-N9-C10 -52°; C7-N9-C10-N11 -141°; N9-C10-N11-C12 58°; hydrogen bond N9-H···O2 2.14 Å | 0.57 |
| 4 | C1-O2-C3-C4 168°; C4-C5-S6-H26 -161°; C5-C7-N9-C10 -68°; C7-N9-C10-N11 -66°; N9-C10-N11-C12 -66° | 1.10 |
| 5 | C1-O2-C3-C4 77°; C4-C5-S6-H26 -158°; C5-C7-N9-C10 -81°; C7-N9-C10-N11 169°; N9-C10-N11-C12 -172° | 1.31 |

CO[C@H]1C[C@H](S)[C@@]1(Cl)NCN1CC[C@@H]1C(F)(F)F:

| conformer | shape | relative energy (kcal/mol) |
| --- | --- | --- |
| 1 | C1-O2-C3-C4 157°; C4-C5-S6-H26 -159°; C5-C7-N9-C10 175°; C7-N9-C10-N11 -149°; N9-C10-N11-C12 -50° | 0.00 |
| 2 | C1-O2-C3-C4 78°; C4-C5-S6-H26 -160°; C5-C7-N9-C10 175°; C7-N9-C10-N11 -149°; N9-C10-N11-C12 -51° | 0.15 |
| 3 | C1-O2-C3-C4 169°; C4-C5-S6-H26 66°; C5-C7-N9-C10 -81°; C7-N9-C10-N11 165°; N9-C10-N11-C12 179° | 0.43 |
| 4 | C1-O2-C3-C4 74°; C4-C5-S6-H26 -160°; C5-C7-N9-C10 176°; C7-N9-C10-N11 -166°; N9-C10-N11-C12 74° | 0.62 |
| 5 | C1-O2-C3-C4 169°; C4-C5-S6-H26 -55°; C5-C7-N9-C10 -81°; C7-N9-C10-N11 165°; N9-C10-N11-C12 179° | 0.99 |